Isomers of C9H14O (calculated, isolated molecules, 298.15 K, machine-learned potential, ±0.2 kcal/mol):

{"isomer": "C=CC[C@@H](/C=C\\C)OC=C", "enthalpy_above_the_lowest_of_these_kcal_per_mol": 1.2}
{"isomer": "C=CC[C@@H](/C=C/C)OC=C", "enthalpy_above_the_lowest_of_these_kcal_per_mol": 0.0}